# Electron affinities of radicals, calculated (gas phase, 298.15 K, machine-learned potential, ±0.5 kcal/mol)

radical	anion	electron affinity (kcal/mol)
C=Cc1ccc([NH])nc1	C=Cc1ccc([NH-])nc1	50.9
C=Cc1ccc([N]C(C)=O)cn1	C=Cc1ccc([N-]C(C)=O)cn1	66.9
[CH2]C(=O)Nc1ccc(C=C)nc1	C=Cc1ccc(NC([CH2-])=O)cn1	50.1
C=Cc1ccc([N]C(C)=O)nc1	C=Cc1ccc([N-]C(C)=O)nc1	67.9
[CH2]C(=O)Nc1ccc(C=C)cn1	C=Cc1ccc(NC([CH2-])=O)nc1	49.5
C=Cc1ccc([O])cn1	C=Cc1ccc([O-])cn1	59.1
C=Cc1ccc([O])nc1	C=Cc1ccc([O-])nc1	63.9
[CH2]C(=O)Oc1ccc(C=C)nc1	C=Cc1ccc(OC([CH2-])=O)cn1	54.5
[CH2]C(=O)Oc1ccc(C=C)cn1	C=Cc1ccc(OC([CH2-])=O)nc1	54.2
[CH2]S(=O)(=O)c1ccc(C=C)nc1	C=Cc1ccc(S([CH2-])(=O)=O)cn1	59.7
[CH2]C(=O)Nc1ccc(-c2ccccc2)nc1	[CH2-]C(=O)Nc1ccc(-c2ccccc2)nc1	48.8
CC(=O)[N]c1ccc(-c2ccccc2)nc1	CC(=O)[N-]c1ccc(-c2ccccc2)nc1	68.4
[CH2]C(=O)Nc1ccc(Br)cn1	[CH2-]C(=O)Nc1ccc(Br)cn1	51.4
CC(=O)[N]c1ccc(Br)cn1	CC(=O)[N-]c1ccc(Br)cn1	72.6
[CH2]C(=O)Nc1ccc(C(C)(C)C)nc1	[CH2-]C(=O)Nc1ccc(C(C)(C)C)nc1	47.0
CC(=O)[N]c1ccc(C(C)(C)C)nc1	CC(=O)[N-]c1ccc(C(C)(C)C)nc1	66.1